## Bond lengths and angles (computed, gas phase, atoms numbered as in the SMILES, hydrogens last)

### C=CC/C=C\C(N)=O

bond,length (Å)
C1=C2,1.332
C2-C3,1.503
C3-C4,1.502
C4=C5,1.338
C5-C6,1.484
C6-N7,1.365
C6=O8,1.219

angle,value (degrees)
C1-C2-C3,124.1
C2-C3-C4,110.3
C3-C4-C5,127.4
C4-C5-C6,124.4
C5-C6-N7,114.2
C5-C6-O8,124.2
N7-C6-O8,121.7

### C=CC/C=C\CC

bond,length (Å)
C1=C2,1.332
C2-C3,1.505
C3-C4,1.497
C4=C5,1.336
C5-C6,1.497
C6-C7,1.528

angle,value (degrees)
C1-C2-C3,125.4
C2-C3-C4,114.1
C3-C4-C5,126.9
C4-C5-C6,127.5
C5-C6-C7,111.4

### C=CC/C=C\CC(=O)O

bond,length (Å)
C1=C2,1.332
C2-C3,1.507
C3-C4,1.501
C4=C5,1.334
C5-C6,1.494
C6-C7,1.507
C7=O8,1.202
C7-O9,1.350

angle,value (degrees)
C1-C2-C3,125.8
C2-C3-C4,114.6
C3-C4-C5,125.4
C4-C5-C6,124.7
C5-C6-C7,112.2
C6-C7-O8,126.3
C6-C7-O9,111.1
O8-C7-O9,122.6